Computed enthalpies of homolysis (isolated molecules, 298.15 K, ±0.5 kcal/mol)

O=Cc1c[nH]c(CO)n1:

| bond | radicals formed | enthalpy of homolysis (kcal/mol) |
| --- | --- | --- |
| C-O | [CH2]c1nc(C=O)c[nH]1 + [OH] | 82.6 |
| C-H | O=Cc1c[nH]c([CH]O)n1 + [H] | 85.0 |
| C-H | O=[C]c1c[nH]c(CO)n1 + [H] | 92.0 |
| N-H | O=CC1=C[N]C(CO)=N1 + [H] | 96.5 |
| O-H | [O]Cc1nc(C=O)c[nH]1 + [H] | 105.3 |
| C-C | [CH]=O + OCc1n[c]c[nH]1 | 105.6 |
| C-C | O=Cc1c[nH][c]n1 + [CH2]O | 106.8 |
| C-H | O=Cc1[c][nH]c(CO)n1 + [H] | 121.7 |

O=Cc1c[nH]c(F)n1:

| bond | radicals formed | enthalpy of homolysis (kcal/mol) |
| --- | --- | --- |
| N-H | O=CC1=C[N]C(F)=N1 + [H] | 92.2 |
| C-H | O=[C]c1c[nH]c(F)n1 + [H] | 92.2 |
| C-C | [CH]=O + Fc1n[c]c[nH]1 | 105.5 |
| C-H | O=Cc1[c][nH]c(F)n1 + [H] | 122.2 |
| C-F | O=Cc1c[nH][c]n1 + [F] | 129.2 |

O=Cc1c[nH]c(O)n1:

| bond | radicals formed | enthalpy of homolysis (kcal/mol) |
| --- | --- | --- |
| O-H | [O]c1nc(C=O)c[nH]1 + [H] | 80.4 |
| N-H | O=CC1=C[N]C(O)=N1 + [H] | 89.3 |
| C-H | O=[C]c1c[nH]c(O)n1 + [H] | 91.6 |
| C-C | [CH]=O + Oc1n[c]c[nH]1 | 105.9 |
| C-O | O=Cc1c[nH][c]n1 + [OH] | 119.7 |
| C-H | O=Cc1[c][nH]c(O)n1 + [H] | 122.1 |